Computed enthalpies of isomers (isolated molecules, 298.15 K)

C10H16O3 (±1 kJ/mol):

| isomer | relative enthalpy (kJ/mol) |
| --- | --- |
| C1C[C@H]2CC[C@H]3OCOC[C@@H]3[C@H]2O1 | 0.0 |
| C1C[C@H]2CC[C@H]3OCOC[C@H]3[C@@H]2O1 | 0.4 |
| C1C[C@H]2CC[C@H]3OCOC[C@H]3[C@H]2O1 | 13.6 |
| C1C[C@H]2CC[C@H]3OCOC[C@@H]3[C@@H]2O1 | 38.9 |

C11H8F4O (±1.1 kJ/mol):

| isomer | relative enthalpy (kJ/mol) |
| --- | --- |
| O=C(/C=C/C(F)(F)F)Cc1ccc(F)cc1 | 0.0 |
| O=C(/C=C\C(F)(F)F)Cc1ccc(F)cc1 | 19.3 |

C14H18N2O3S (±4 kJ/mol):

| isomer | relative enthalpy (kJ/mol) |
| --- | --- |
| CC(=O)Nc1c(C(C)=O)cccc1N(C)[C@H]1COCS1 | 0.0 |
| C=C(O)c1cc(/C=C(\O)[C@]2(S)CCCO2)cc(NC)n1 | 52.3 |
| C[C@H]1CCCC[C@@H]1S(=O)(=O)Nc1ccc2oncc2c1 | 76.8 |
| CCOC/C(=C\c1nc(N)co1)c1ccc(CCO)s1 | 103.3 |
| C#C[C@]12CCCC[C@@H]1CC[C@@H]2NS(=O)(=O)c1cocn1 | 187.7 |
| C#C[C@H]1C[C@H](Sc2onnc2CCC)C[C@H](C(C)=O)O1 | 331.0 |

C9H8N2O2 (±2 kJ/mol):

| isomer | relative enthalpy (kJ/mol) |
| --- | --- |
| O=C1NC(=O)[C@H](c2ccccc2)N1 | 0.0 |
| N#CCN(C(=O)O)c1ccccc1 | 99.0 |
| N#CCC(=O)Nc1cccc(O)c1 | 100.5 |
| N#Cc1cccc(C(=O)NCO)c1 | 101.8 |
| N#Cc1cccc(C(=O)OCN)c1 | 105.7 |
| N#CN(Cc1ccccc1)C(=O)O | 112.0 |
| N#CCNC(=O)c1cccc(O)c1 | 117.9 |
| N#C[C@H](O)NC(=O)c1ccccc1 | 124.2 |
| N#CCOC(=O)c1cccc(N)c1 | 125.4 |
| N#Cc1cccc(CC[N+](=O)[O-])c1 | 384.4 |
| N#CCCc1cccc([N+](=O)[O-])c1 | 388.9 |
| N#CCc1cccc(C[N+](=O)[O-])c1 | 394.1 |

C12H21N3O5S (±1.3 kJ/mol):

| isomer | relative enthalpy (kJ/mol) |
| --- | --- |
| COC(=O)[C@H]1CNC[C@H](S(N)(=O)=O)[C@H]1NC[C@H]1C[C@@H]1C=O | 0.0 |
| COC(=O)[C@H]1CNC[C@@H](S(N)(=O)=O)[C@H]1NC[C@H]1C[C@@H]1C=O | 11.8 |
| COC(=O)[C@H]1CNC[C@H](S(N)(=O)=O)[C@H]1NC[C@H]1C[C@H]1C=O | 14.7 |
| COC(=O)[C@H]1CNC[C@@H](S(N)(=O)=O)[C@H]1NC[C@H]1C[C@H]1C=O | 18.6 |

C6H4N2O4 (±2 kJ/mol):

| isomer | relative enthalpy (kJ/mol) |
| --- | --- |
| N#C[C@H]1C(=O)NC(=O)[C@@H]1C(=O)O | 0.0 |
| O=NOc1ncccc1C(=O)O | 300.6 |
| O=[N+]([O-])c1ccc([N+](=O)[O-])cc1 | 611.6 |

C6H10BNO5 (±2 kJ/mol):

| isomer | relative enthalpy (kJ/mol) |
| --- | --- |
| O=C1NC(=O)[C@H](B(O)O)[C@H]1CCO | 0.0 |
| COC[C@H]1C(=O)NC(=O)[C@H]1B(O)O | 35.1 |
| CC(=O)NCOC(=O)/C=C\B(O)O | 77.3 |
| CC(=O)C/C=N\OC(=O)CB(O)O | 226.4 |
| C=C[C@H](OC/C=C/B(O)O)[N+](=O)[O-] | 518.4 |
| C=C[C@H](OC/C=C/[N+](=O)[O-])B(O)O | 538.4 |

C9H11NO3 (±1 kJ/mol):

| isomer | relative enthalpy (kJ/mol) |
| --- | --- |
| O=C(Cc1ccco1)/N=C/CCO | 0.0 |
| O=C(Cc1ccco1)/N=C\CCO | 8.9 |